**Geometry, computed (gas phase, Å, at the energy minimum)**

33
C11H19NO2
N 1.157 0.645 1.079
H 1.053 -1.051 -1.162
H 1.323 3.444 -1.360
H 2.975 3.080 -2.102
H 0.556 2.537 1.713
O -2.346 -3.152 0.942
C 0.859 0.936 -0.330
H 0.085 1.707 -0.307
C -2.604 0.480 0.935
H -3.428 1.179 0.947
C -1.379 -2.167 -1.030
C -0.918 -0.901 -0.302
C 1.399 1.858 1.836
H 2.315 2.384 1.529
H -0.022 0.012 -2.041
C -2.417 -2.911 -0.234
O -3.460 -3.310 -0.992
H -4.055 -3.784 -0.398
H 2.303 -0.537 2.341
H 3.219 0.079 0.960
H -2.432 0.461 -1.152
H 2.842 0.787 -1.313
H -2.240 0.112 1.885
C -2.051 0.079 -0.208
C 2.029 1.476 -1.107
H 1.486 1.606 2.892
C 2.117 2.731 -1.545
H -1.772 -1.935 -2.019
H 2.038 -1.231 0.748
C 2.239 -0.303 1.279
C 0.277 -0.291 -1.033
H -0.615 -1.175 0.708
H -0.533 -2.846 -1.158

Structure: C=C[C@@H](CC(=O)O)C[C@H](C=C)N(C)C

25
C7H14N2O2
H 2.616 -0.806 0.016
H -1.868 -0.290 -1.544
C -2.039 0.092 0.596
H 0.793 1.825 0.006
H -2.122 -0.599 1.432
H 1.598 -2.226 -0.174
O 2.225 -1.221 -3.046
C -0.340 1.000 2.258
C -1.367 -0.575 -0.609
H 0.355 1.827 2.443
N 0.667 -0.202 -1.800
H -1.671 2.199 1.107
C -0.173 1.379 -0.226
C 2.331 -1.596 -0.677
H 0.601 -0.407 1.315
O 0.359 -0.232 2.234
C -1.111 1.274 0.973
H -3.038 0.435 0.338
H -1.035 0.954 3.098
H 0.229 0.119 -2.655
H -0.634 1.943 -1.049
H -1.332 -1.661 -0.556
H 3.202 -2.183 -0.944
C 1.759 -1.017 -1.942
N -0.002 -0.030 -0.596

Structure: CC(=O)NN1CC[C@@H](CO)C1

22
C6H14N2
C 0.160 1.709 0.307
H 0.195 -1.081 0.883
H -0.824 2.391 2.069
H -2.261 0.583 0.292
H -0.552 0.660 2.046
H 1.106 2.035 0.746
H -2.873 1.266 1.649
N -0.743 0.056 -1.279
C 1.489 -1.791 -0.648
C 0.460 0.489 -0.564
H 1.321 -3.743 -1.429
C 0.927 -2.995 -0.756
C -0.855 1.512 1.425
C 0.990 -0.697 0.243
H 1.803 -0.346 0.884
H -1.086 0.800 -1.872
H -0.193 2.522 -0.333
H 2.356 -1.558 -1.258
N -2.212 1.394 0.895
H -0.525 -0.733 -1.876
H 1.258 0.789 -1.258
H 0.060 -3.261 -0.166

Structure: C=CC[C@@H](N)CCN

23
C11H8BrF3
F -2.669 -3.287 0.906
C -0.190 0.698 0.979
C -0.316 -1.961 0.186
C 0.978 0.040 0.595
H 0.373 1.513 -3.259
C 1.463 1.905 -1.494
H 3.116 0.068 0.525
C 2.287 0.776 0.566
C 0.901 -1.293 0.197
H 1.800 -1.813 -0.104
C 2.402 1.732 -0.599
F -3.288 -2.030 -0.725
C -1.412 0.040 0.969
C 0.492 2.067 -2.342
H -0.144 1.737 1.279
H 2.415 1.351 1.487
H -0.368 -2.997 -0.116
F -3.706 -1.439 1.301
H 3.318 2.307 -0.678
H -2.312 0.556 1.269
Br -0.885 3.335 -2.036
C -1.471 -1.292 0.574
C -2.785 -2.010 0.519

Structure: FC(F)(F)c1ccc(CC=C=CBr)cc1

17
C4H9NO3
O -0.784 1.267 0.239
H -2.143 1.900 1.668
H -0.497 -1.968 -0.410
C -0.857 -0.101 0.575
N 1.367 -1.310 -2.225
H 1.160 0.455 -1.214
H -0.438 1.920 2.173
C 1.055 -0.603 -0.950
C -1.118 2.088 1.333
H -0.220 -0.313 1.439
C -0.398 -0.902 -0.623
O 2.332 -2.032 -2.137
O 1.901 -0.957 0.088
H -1.016 -0.659 -1.487
H -1.887 -0.371 0.834
H -1.034 3.119 1.003
H 2.575 -1.533 -0.305

Structure: COCC[C@@H](O)N=O

21
C9H8N2O2
C 1.108 -1.642 -2.493
H 1.730 -1.222 0.120
H 2.898 -0.940 -2.240
H 0.965 -1.221 -3.492
C -0.804 -0.120 -1.888
C -1.547 0.646 -1.013
H 0.693 -2.649 -2.502
N -1.628 1.444 1.371
H -2.442 1.162 -1.328
N 0.240 0.386 2.023
H 0.963 0.095 2.658
O -0.154 1.461 4.601
C 0.081 0.077 0.696
H -1.822 2.367 3.881
C -1.094 0.748 0.306
C -0.804 1.198 2.363
C -0.948 1.723 3.723
C 0.831 -0.704 -0.182
O 2.483 -1.805 -2.201
H -1.122 -0.210 -2.919
C 0.372 -0.793 -1.485

Structure: O=Cc1nc2ccc(CO)cc2[nH]1